Conformers, computed (gas phase, atoms numbered as in the SMILES, hydrogens last, from a machine-learned potential, ±0.4 kJ/mol)

N#Cc1csc([C@H](NN)Oc2cn[nH]n2)c1CC#CC(F)(F)F

conformer: shape | energy above the lowest (kJ/mol)
1: S5-C6-C7-N8 127°; C6-C7-N8-N9 -67°; C7-N8-N9-H27 -34°; C6-C7-O10-C11 -164°; C7-O10-C11-C12 176° | 0.0
2: S5-C6-C7-N8 -87°; C6-C7-N8-N9 -66°; C7-N8-N9-H27 149°; C6-C7-O10-C11 -165°; C7-O10-C11-C12 173° | 7.7
3: S5-C6-C7-N8 -91°; C6-C7-N8-N9 -65°; C7-N8-N9-H27 150°; C6-C7-O10-C11 -77°; C7-O10-C11-C12 -174° | 10.0
4: S5-C6-C7-N8 -88°; C6-C7-N8-N9 177°; C7-N8-N9-H27 85°; C6-C7-O10-C11 -82°; C7-O10-C11-C12 -69° | 11.0
5: S5-C6-C7-N8 -88°; C6-C7-N8-N9 -177°; C7-N8-N9-H27 -85°; C6-C7-O10-C11 -72°; C7-O10-C11-C12 -1° | 18.3

N#Cc1cscc1C(=O)c1ccccn1

1: C6-C7-C8-O9 -33°; C7-C8-C10-C11 160° | 0.0
2: C6-C7-C8-O9 -168°; C7-C8-C10-C11 -171° | 0.1

N#Cc1cscc1/C=C/[C@H]1C[C@H]2CCC[C@H]2c2nnccc21

1: C6-C7-C8-C9 -167°; C8-C9-C10-C11 119° | 0.0
2: C6-C7-C8-C9 -173°; C8-C9-C10-C11 116° | 0.3
3: C6-C7-C8-C9 17°; C8-C9-C10-C11 119° | 1.0
4: C6-C7-C8-C9 -4°; C8-C9-C10-C11 117° | 1.5
5: C6-C7-C8-C9 -155°; C8-C9-C10-C11 -6° | 3.6

N#Cc1cscc1/C=C/[C@H]1C[C@H]2CCC[C@@H]2c2nnccc21

1: C6-C7-C8-C9 -170°; C8-C9-C10-C11 116° | 0.0
2: C6-C7-C8-C9 -17°; C8-C9-C10-C11 116° | 0.6
3: C6-C7-C8-C9 22°; C8-C9-C10-C11 115° | 0.6
4: C6-C7-C8-C9 -179°; C8-C9-C10-C11 -107° | 4.0

N#Cc1cscc1/C=C/[C@H]1C[C@@H]2CCC[C@H]2c2nnccc21

1: C6-C7-C8-C9 178°; C8-C9-C10-C11 -114° | 0.0
2: C6-C7-C8-C9 -164°; C8-C9-C10-C11 121° | 1.8
3: C6-C7-C8-C9 24°; C8-C9-C10-C11 121° | 3.4
4: C6-C7-C8-C9 -24°; C8-C9-C10-C11 118° | 3.4
5: C6-C7-C8-C9 -28°; C8-C9-C10-C11 -118° | 4.0

N#Cc1cscc1/C=C\[C@H]1C[C@H]2CCC[C@H]2c2nnccc21

1: C6-C7-C8-C9 34°; C8-C9-C10-C11 135° | 0.0
2: C6-C7-C8-C9 127°; C8-C9-C10-C11 127° | 2.5
3: C6-C7-C8-C9 -40°; C8-C9-C10-C11 106° | 2.8
4: C6-C7-C8-C9 125°; C8-C9-C10-C11 128° | 3.2
5: C6-C7-C8-C9 -115°; C8-C9-C10-C11 102° | 4.2